Reaction enthalpies from bond strengths (calculated, gas phase, 298.15 K, bond dissociation enthalpies in kcal/mol, machine-learned potential, ±0.5 kcal/mol)

CSCCCCCN + CCl (chloromethane) → CSC (dimethyl sulfide) + NCCCCCCl; broken S-C in CSCCCCCN 72.7, C-Cl in CCl (chloromethane) 83.6; formed S-C in CSC (dimethyl sulfide) 72.8, C-Cl in NCCCCCCl 85.1; ΔH 156.3 - 157.9 = -1.6 kcal/mol

COCC#CCCl + ClCl (chlorine) → ClC#CCCl + COCCl; broken C-C in COCC#CCCl 120.2, Cl-Cl in ClCl (chlorine) 57.8; formed C-Cl in ClC#CCCl 110.2, C-Cl in COCCl 83.4; ΔH 178.0 - 193.6 = -15.6 kcal/mol

CCCC=NCC(N)=O + CCl (chloromethane) → C (methane) + CCCC=NC(Cl)C(N)=O; broken H-C in CCCC=NCC(N)=O 84.2, C-Cl in CCl (chloromethane) 83.6; formed H-C in C (methane) 104.7, C-Cl in CCCC=NC(Cl)C(N)=O 65.7; ΔH 167.8 - 170.4 = -2.6 kcal/mol

N#CCC(N)CCO + Cl (hydrogen chloride) → N#CCC(N)CCCl + O (water); broken C-O in N#CCC(N)CCO 96.0, Cl-H in Cl (hydrogen chloride) 103.0; formed C-Cl in N#CCC(N)CCCl 85.0, O-H in O (water) 118.6; ΔH 199.0 - 203.6 = -4.6 kcal/mol